# Reaction energies, computed (gas phase, 298.15 K, from a machine-learned potential, ±0.03 eV)

reaction: ΔH (eV)
NC(=O)C(OC(F)(F)F)C(=O)c1cccnn1 + chlorine, ClCl -> NC(=O)C(OC(F)(F)F)C(=O)c1cc(Cl)cnn1 + hydrogen chloride, Cl: -1.202
NC(=O)C(OC(F)(F)F)C(=O)c1cccnn1 + hydroxylamine, NO -> NC(=O)C(OC(F)(F)F)C(=NO)c1cccnn1 + water, O: -0.469
NC(=O)C(OC(F)(F)F)C(=O)c1cccnn1 + hydrogen, [H][H] -> NC(=O)C(OC(F)(F)F)C(O)c1cccnn1: -0.898
NC(=O)C(OC(F)(F)F)C(=O)c1cccnn1 + methane, C -> CC(OC(F)(F)F)C(N)=O + O=Cc1cccnn1: 0.130
NC(=O)C(OC(F)(F)F)C(=O)c1cccnn1 + hydrogen cyanide, C#N -> N#CC(O)(c1cccnn1)C(OC(F)(F)F)C(N)=O: -0.494
NC(=O)C(OC(F)(F)F)C(=O)c1cccnn1 + water, O -> NC(=O)C(OC(F)(F)F)C(O)(O)c1cccnn1: -0.515
NC(=O)C(OC(F)(F)F)C(=O)c1cccnn1 + chlorine, ClCl -> NC(=O)C(Cl)(OC(F)(F)F)C(=O)c1cccnn1 + hydrogen chloride, Cl: -0.897
NC(=O)C(OC(F)(F)F)C(=O)c1cccnn1 + water, O -> ammonia, N + O=C(O)C(OC(F)(F)F)C(=O)c1cccnn1: 0.231
CSCOP(=O)(O)O + chlorine, ClCl -> O=P(O)(O)OCSCCl + hydrogen chloride, Cl: -1.103
CSCOP(=O)(O)O + chlorine, ClCl -> CSC(Cl)OP(=O)(O)O + hydrogen chloride, Cl: -1.124
CSCOP(=O)(O)O + water, O -> CSCO + phosphoric acid, O=P(O)(O)O: 0.060
CSCOP(=O)(O)O + hydrogen peroxide, OO -> CS(=O)COP(=O)(O)O + water, O: -2.448
CC(C)CCC(C)C(C)(C)C + methane, C -> isobutane, CC(C)C + CCC(C)C(C)(C)C: 0.104
CC(C)CCC(C)C(C)(C)C + chlorine, ClCl -> CC(C)CC(Cl)C(C)C(C)(C)C + hydrogen chloride, Cl: -1.346
CC(C)CCC(C)C(C)(C)C + chlorine, ClCl -> CC(C)CCC(C)(Cl)C(C)(C)C + hydrogen chloride, Cl: -1.415
CC(C)CCC(C)C(C)(C)C + methane, C -> CC(C)C(C)(C)C + CCC(C)C: 0.078